Proton affinities, computed (isolated molecules, 298.15 K, ±2 kJ/mol)

O=[N+]([O-])NCCCCBr

| ion formed | atom | proton affinity (kJ/mol) |
| --- | --- | --- |
| O=[N+]([O-])[NH2+]CCCCBr | N | 811.9 |

C=CCOC(=O)CCOC

| ion formed | atom | proton affinity (kJ/mol) |
| --- | --- | --- |
| C=CCOC(=[OH+])CCOC | O | 896.2 |